Bond dissociation enthalpy by substituent, computed (gas phase, 298.15 K, from a machine-learned potential, ±3 kJ/mol)

| substituent | molecule | product | bond dissociation enthalpy (kJ/mol) |
| --- | --- | --- | --- |
| vinyl | C=CCNS(=O)(=O)c1cccc(C(=O)OC)c1 | C=CCNS(=O)(=O)c1[c]c(C(=O)OC)ccc1 + [H] | 480 |
| acetyl | COC(=O)c1cccc(S(=O)(=O)NCC(C)=O)c1 | COC(=O)c1[c]c(S(=O)(=O)NCC(C)=O)ccc1 + [H] | 481 |
| mercapto | COC(=O)c1cccc(S(=O)(=O)NCS)c1 | COC(=O)c1[c]c(S(=O)(=O)NCS)ccc1 + [H] | 481 |
| methylthio | COC(=O)c1cccc(S(=O)(=O)NCSC)c1 | COC(=O)c1[c]c(S(=O)(=O)NCSC)ccc1 + [H] | 481 |
| aminomethyl | COC(=O)c1cccc(S(=O)(=O)NCCN)c1 | COC(=O)c1[c]c(S(=O)(=O)NCCN)ccc1 + [H] | 481 |
| amino | COC(=O)c1cccc(S(=O)(=O)NCN)c1 | COC(=O)c1[c]c(S(=O)(=O)NCN)ccc1 + [H] | 481 |
| cyclopropyl | COC(=O)c1cccc(S(=O)(=O)NCC2CC2)c1 | COC(=O)c1[c]c(S(=O)(=O)NCC2CC2)ccc1 + [H] | 481 |
| isopropyl | COC(=O)c1cccc(S(=O)(=O)NCC(C)C)c1 | COC(=O)c1[c]c(S(=O)(=O)NCC(C)C)ccc1 + [H] | 481 |
| ethynyl | C#CCNS(=O)(=O)c1cccc(C(=O)OC)c1 | C#CCNS(=O)(=O)c1[c]c(C(=O)OC)ccc1 + [H] | 481 |
| ethyl | CCCNS(=O)(=O)c1cccc(C(=O)OC)c1 | CCCNS(=O)(=O)c1[c]c(C(=O)OC)ccc1 + [H] | 481 |
| cyano | COC(=O)c1cccc(S(=O)(=O)NCC#N)c1 | COC(=O)c1[c]c(S(=O)(=O)NCC#N)ccc1 + [H] | 481 |
| H | CNS(=O)(=O)c1cccc(C(=O)OC)c1 | CNS(=O)(=O)c1[c]c(C(=O)OC)ccc1 + [H] | 482 |
| carboxy | COC(=O)c1cccc(S(=O)(=O)NCC(=O)O)c1 | COC(=O)c1[c]c(S(=O)(=O)NCC(=O)O)ccc1 + [H] | 482 |
| methyl | CCNS(=O)(=O)c1cccc(C(=O)OC)c1 | CCNS(=O)(=O)c1[c]c(C(=O)OC)ccc1 + [H] | 482 |
| chloro | COC(=O)c1cccc(S(=O)(=O)NCCl)c1 | COC(=O)c1[c]c(S(=O)(=O)NCCl)ccc1 + [H] | 482 |
| bromo | COC(=O)c1cccc(S(=O)(=O)NCBr)c1 | COC(=O)c1[c]c(S(=O)(=O)NCBr)ccc1 + [H] | 482 |
| hydroxymethyl | COC(=O)c1cccc(S(=O)(=O)NCCO)c1 | COC(=O)c1[c]c(S(=O)(=O)NCCO)ccc1 + [H] | 482 |
| methoxy | COCNS(=O)(=O)c1cccc(C(=O)OC)c1 | COCNS(=O)(=O)c1[c]c(C(=O)OC)ccc1 + [H] | 482 |
| nitro | COC(=O)c1cccc(S(=O)(=O)NC[N+](=O)[O-])c1 | COC(=O)c1[c]c(S(=O)(=O)NC[N+](=O)[O-])ccc1 + [H] | 482 |
| hydroxy | COC(=O)c1cccc(S(=O)(=O)NCO)c1 | COC(=O)c1[c]c(S(=O)(=O)NCO)ccc1 + [H] | 483 |